**Reaction thermochemistry, computed (gas phase, 298.15 K, machine-learned potential, ±3 kJ/mol)**

| reaction | type | ΔH (kJ/mol) | Gibbs energy of reaction (kJ/mol) |
| --- | --- | --- | --- |
| CN(CS(C)(=O)=O)C(=O)CO + O -> CNCS(C)(=O)=O + O=C(O)CO | hydrolysis of the C(=O)-N bond | 30 | 22 |
| CN(CS(C)(=O)=O)C(=O)CO -> CN(CS(C)(=O)=O)C(=O)C=O + [H][H] | loss of hydrogen from the alcohol | 106 | 69 |
| CN(CS(C)(=O)=O)C(=O)CO + ClCl -> CS(=O)(=O)CN(CCl)C(=O)CO + Cl | chlorination of a saturated carbon | -123 | -119 |
| CN(CS(C)(=O)=O)C(=O)C[N+](=O)[O-] + 3 [H][H] -> CN(CS(C)(=O)=O)C(=O)CN + 2 O | reduction of the nitro group with hydrogen | -453 | -443 |
| CN(CS(C)(=O)=O)C(=O)C[N+](=O)[O-] + O -> CNCS(C)(=O)=O + O=C(O)C[N+](=O)[O-] | hydrolysis of the C(=O)-N bond | 33 | 21 |
| CN(CS(C)(=O)=O)C(=O)C[N+](=O)[O-] + ClCl -> CN(CS(=O)(=O)CCl)C(=O)C[N+](=O)[O-] + Cl | chlorination of a saturated carbon | -90 | -88 |